## Calculated geometry (gas phase, Å, at the energy minimum)

### N[C@@H](C(=O)NCB(O)O)c1ccco1, C7H11BN2O4

25
N[C@@H](C(=O)NCB(O)O)c1ccco1 C7H11BN2O4
N -2.3500 1.4061 0.8778
C -1.3489 0.3717 1.0700
C -1.1052 -0.4571 -0.2084
O -1.9954 -0.5514 -1.0536
N 0.0687 -1.0887 -0.3002
C 0.3870 -2.0657 -1.3463
B 0.4381 -1.4792 -2.8270
O 1.5061 -1.8389 -3.5939
O -0.5311 -0.6916 -3.3401
C -0.0934 0.9378 1.6284
C 0.6833 0.6199 2.6946
C 1.8029 1.5155 2.6598
C 1.6148 2.3046 1.5764
O 0.4666 1.9650 0.9293
H -3.0639 1.0336 0.2616
H -1.9291 2.1814 0.3799
H -1.7252 -0.3442 1.8062
H 0.7366 -0.9306 0.4351
H -0.3569 -2.8674 -1.3082
H 1.3463 -2.5082 -1.0889
H 1.4270 -1.4867 -4.4836
H -1.2463 -0.5684 -2.6923
H 0.4732 -0.1433 3.4232
H 2.6238 1.5683 3.3520
H 2.1710 3.1173 1.1482

Rotational constants (GHz): 1.112, 0.410, 0.349

### O=C(O)[C@@H]1CNC1=O, C4H5NO3

13
O=C(O)[C@@H]1CNC1=O C4H5NO3
O -1.6084 -0.5308 1.2867
C -1.2198 -0.7487 0.1692
O -1.9869 -1.2937 -0.7887
C 0.1454 -0.4180 -0.3501
C 1.2009 -0.0573 0.7119
N 1.2399 1.2894 0.1330
C 0.2695 1.0729 -0.7981
O -0.2674 1.7614 -1.6174
H -2.8641 -1.4161 -0.4034
H 0.4563 -1.1134 -1.1235
H 2.1392 -0.5991 0.6243
H 0.8153 -0.0906 1.7271
H 1.6801 2.1440 0.4289

Rotational constants (GHz): 3.411, 1.784, 1.390

### CP(C)C(=O)/C=C/[C@@H](O)c1cccs1, C10H13O2PS

27
CP(C)C(=O)/C=C/[C@@H](O)c1cccs1 C10H13O2PS
C -0.4182 -2.3855 -0.3461
P -2.0949 -1.8163 0.1721
C -2.6938 -3.3135 1.0302
C -1.5950 -0.8457 1.6917
O -1.8987 -1.2304 2.8065
C -0.8572 0.4260 1.5214
C -0.7176 1.0411 0.3444
C 0.0062 2.3445 0.1504
O 0.4548 2.9176 1.3663
C 1.1320 2.1681 -0.8307
C 1.9348 1.0708 -1.0031
C 2.9572 1.2826 -1.9670
C 2.9078 2.5363 -2.5073
S 1.6305 3.4599 -1.8464
H -0.5448 -3.1736 -1.0877
H 0.1601 -2.7771 0.4907
H 0.1270 -1.5687 -0.8148
H -2.8531 -4.0953 0.2884
H -3.6432 -3.0953 1.5138
H -1.9891 -3.6535 1.7869
H -0.4698 0.8684 2.4305
H -1.1556 0.6142 -0.5523
H -0.7080 3.0641 -0.2571
H 1.2968 2.5115 1.5877
H 1.7944 0.1487 -0.4581
H 3.6871 0.5406 -2.2502
H 3.5501 2.9605 -3.2601

Rotational constants (GHz): 1.123, 0.251, 0.220

### N#CC[C@@H]1CCC=C[C@@H]1O, C8H11NO

21
N#CC[C@@H]1CCC=C[C@@H]1O C8H11NO
N 2.9302 1.7418 -2.0793
C 2.3171 0.8059 -1.7875
C 1.5134 -0.3512 -1.3967
C 0.2413 0.0694 -0.6585
C 0.5359 0.7871 0.6515
C -0.7563 1.3130 1.2625
C -1.8435 0.2806 1.2385
C -1.7983 -0.8229 0.4867
C -0.6424 -1.1540 -0.4092
O 0.1056 -2.2516 0.1220
H 1.2657 -0.9192 -2.2941
H 2.1139 -1.0014 -0.7625
H -0.3252 0.7481 -1.3043
H 1.2409 1.6027 0.4899
H 1.0135 0.0842 1.3411
H -1.0929 2.1975 0.7128
H -0.5896 1.6433 2.2887
H -2.7115 0.4550 1.8628
H -2.6047 -1.5443 0.5269
H -1.0154 -1.5157 -1.3694
H 0.1022 -2.1683 1.0780

Rotational constants (GHz): 2.309, 0.939, 0.733

### N#CC[C@@H]1CCC=C[C@H]1O, C8H11NO

21
N#CC[C@@H]1CCC=C[C@H]1O C8H11NO
N 1.2711 -3.5311 -1.2848
C 1.3511 -2.3777 -1.2645
C 1.4130 -0.9185 -1.2048
C 0.4663 -0.3536 -0.1444
C -0.9992 -0.6206 -0.4617
C -1.8855 -0.1826 0.6979
C -1.4929 1.1726 1.2091
C -0.3487 1.7752 0.8786
C 0.6991 1.1460 0.0064
O 2.0068 1.4237 0.4984
H 1.1512 -0.5230 -2.1882
H 2.4366 -0.6160 -0.9876
H 0.7065 -0.8211 0.8171
H -1.2720 -0.0598 -1.3614
H -1.1518 -1.6777 -0.6817
H -1.8209 -0.9088 1.5139
H -2.9324 -0.1677 0.3915
H -2.1841 1.6792 1.8715
H -0.1202 2.7667 1.2502
H 0.6823 1.6100 -0.9847
H 2.0236 1.1848 1.4291

Rotational constants (GHz): 2.123, 0.964, 0.706

### N#CC=C=CCc1cccs1, C9H7NS

18
N#CC=C=CCc1cccs1 C9H7NS
N 1.8317 -0.2487 3.5193
C 1.3756 -0.8764 2.6594
C 0.7919 -1.6634 1.6162
C 1.1366 -1.4950 0.3600
C 1.4508 -1.2931 -0.8887
C 0.7461 -0.2868 -1.7714
C -0.3804 0.4140 -1.0833
C -0.3200 1.5435 -0.3156
C -1.5696 1.8830 0.2716
C -2.5564 1.0002 -0.0603
S -1.9690 -0.2422 -1.0810
H 0.0499 -2.3966 1.9020
H 2.2682 -1.8586 -1.3216
H 1.4790 0.4517 -2.1018
H 0.3953 -0.7966 -2.6705
H 0.5908 2.1053 -0.1701
H -1.7280 2.7413 0.9052
H -3.5925 1.0183 0.2306

Rotational constants (GHz): 1.432, 0.693, 0.570